Conformers (computed, gas phase, atoms numbered as in the SMILES, hydrogens last, ±0.004 eV):

**C=CO[C@@H](/C=C/c1cccs1)c1ccc(F)cc1**

conformer  shape                                                                                       ΔE (eV)
1          C1-C2-O3-C4 4°; C2-O3-C4-C5 161°; O3-C4-C5-C6 127°; C5-C6-C7-C8 176°; O3-C4-C12-C13 -35°    0.000
2          C1-C2-O3-C4 -7°; C2-O3-C4-C5 82°; O3-C4-C5-C6 4°; C5-C6-C7-C8 177°; O3-C4-C12-C13 111°      0.036
3          C1-C2-O3-C4 -1°; C2-O3-C4-C5 79°; O3-C4-C5-C6 128°; C5-C6-C7-C8 176°; O3-C4-C12-C13 -40°    0.050
4          C1-C2-O3-C4 170°; C2-O3-C4-C5 167°; O3-C4-C5-C6 130°; C5-C6-C7-C8 179°; O3-C4-C12-C13 -37°  0.053
5          C1-C2-O3-C4 3°; C2-O3-C4-C5 165°; O3-C4-C5-C6 1°; C5-C6-C7-C8 12°; O3-C4-C12-C13 -39°       0.066

**C=CO[C@@H](/C=C\c1cccs1)c1ccc(F)cc1**

conformer  shape                                                                                       ΔE (eV)
1          C1-C2-O3-C4 3°; C2-O3-C4-C5 166°; O3-C4-C5-C6 -132°; C5-C6-C7-C8 178°; O3-C4-C12-C13 154°   0.000
2          C1-C2-O3-C4 -179°; C2-O3-C4-C5 168°; O3-C4-C5-C6 -92°; C5-C6-C7-C8 35°; O3-C4-C12-C13 152°  0.048
3          C1-C2-O3-C4 -3°; C2-O3-C4-C5 73°; O3-C4-C5-C6 -158°; C5-C6-C7-C8 49°; O3-C4-C12-C13 143°    0.069
4          C1-C2-O3-C4 -2°; C2-O3-C4-C5 74°; O3-C4-C5-C6 -179°; C5-C6-C7-C8 -127°; O3-C4-C12-C13 116°  0.095

**CO[C@@H](O)Cc1cccs1**

conformer  shape                                                                  ΔE (eV)
1          C1-O2-C3-O4 62°; O2-C3-O4-H15 73°; O2-C3-C5-C6 -69°; C3-C5-C6-C7 -98°  0.000
2          C1-O2-C3-O4 63°; O2-C3-O4-H15 70°; O2-C3-C5-C6 -68°; C3-C5-C6-C7 77°   0.021
3          C1-O2-C3-O4 71°; O2-C3-O4-H15 59°; O2-C3-C5-C6 69°; C3-C5-C6-C7 -79°   0.067
4          C1-O2-C3-O4 65°; O2-C3-O4-H15 63°; O2-C3-C5-C6 174°; C3-C5-C6-C7 -87°  0.089
5          C1-O2-C3-O4 65°; O2-C3-O4-H15 61°; O2-C3-C5-C6 171°; C3-C5-C6-C7 81°   0.094